Electron affinities of radicals, calculated (isolated molecules, 298.15 K, machine-learned potential, ±3 kJ/mol)

| radical | anion | electron affinity (kJ/mol) |
| --- | --- | --- |
| CCC[C](CO)C(=O)NCc1ccccc1 | CCC[C-](CO)C(=O)NCc1ccccc1 | 173 |
| CCCC(CO)C(=O)[N]Cc1ccccc1 | CCCC(CO)C(=O)[N-]Cc1ccccc1 | 320 |
| OOCC=C[S] | OOCC=C[S-] | 262 |